Calculated bond dissociation enthalpy by substituent (gas phase, 298.15 K, ±2 kJ/mol):

{"substituent": "tert-butyl", "molecule": "COC(NC(=O)c1ccccc1)C(C)(C)C", "product": "COC(NC(=O)c1cc[c]cc1)C(C)(C)C + [H]", "bond_dissociation_enthalpy_kj_per_mol": 472.3}
{"substituent": "phenyl", "molecule": "COC(NC(=O)c1ccccc1)c1ccccc1", "product": "COC(NC(=O)c1cc[c]cc1)c1ccccc1 + [H]", "bond_dissociation_enthalpy_kj_per_mol": 472.3}
{"substituent": "cyclopropyl", "molecule": "COC(NC(=O)c1ccccc1)C1CC1", "product": "COC(NC(=O)c1cc[c]cc1)C1CC1 + [H]", "bond_dissociation_enthalpy_kj_per_mol": 472.3}
{"substituent": "hydroxymethyl", "molecule": "COC(CO)NC(=O)c1ccccc1", "product": "COC(CO)NC(=O)c1cc[c]cc1 + [H]", "bond_dissociation_enthalpy_kj_per_mol": 472.3}
{"substituent": "vinyl", "molecule": "C=CC(NC(=O)c1ccccc1)OC", "product": "C=CC(NC(=O)c1cc[c]cc1)OC + [H]", "bond_dissociation_enthalpy_kj_per_mol": 472.4}
{"substituent": "H", "molecule": "COCNC(=O)c1ccccc1", "product": "COCNC(=O)c1cc[c]cc1 + [H]", "bond_dissociation_enthalpy_kj_per_mol": 472.4}
{"substituent": "formyl", "molecule": "COC(C=O)NC(=O)c1ccccc1", "product": "COC(C=O)NC(=O)c1cc[c]cc1 + [H]", "bond_dissociation_enthalpy_kj_per_mol": 472.5}
{"substituent": "ethynyl", "molecule": "C#CC(NC(=O)c1ccccc1)OC", "product": "C#CC(NC(=O)c1cc[c]cc1)OC + [H]", "bond_dissociation_enthalpy_kj_per_mol": 472.6}

{"substituent": "trifluoromethyl", "molecule": "CC(C)C(C)(C)CC(F)(F)F", "product": "C[C](CC(F)(F)F)C(C)C + [CH3]", "bond_dissociation_enthalpy_kj_per_mol": 347.6}
{"substituent": "hydroxymethyl", "molecule": "CC(C)C(C)(C)CCO", "product": "C[C](CCO)C(C)C + [CH3]", "bond_dissociation_enthalpy_kj_per_mol": 350.3}
{"substituent": "nitro", "molecule": "CC(C)C(C)(C)C[N+](=O)[O-]", "product": "C[C](C[N+](=O)[O-])C(C)C + [CH3]", "bond_dissociation_enthalpy_kj_per_mol": 352.0}
{"substituent": "formyl", "molecule": "CC(C)C(C)(C)CC=O", "product": "C[C](CC=O)C(C)C + [CH3]", "bond_dissociation_enthalpy_kj_per_mol": 353.5}
{"substituent": "carboxy", "molecule": "CC(C)C(C)(C)CC(=O)O", "product": "C[C](CC(=O)O)C(C)C + [CH3]", "bond_dissociation_enthalpy_kj_per_mol": 354.6}
{"substituent": "phenyl", "molecule": "CC(C)C(C)(C)Cc1ccccc1", "product": "C[C](Cc1ccccc1)C(C)C + [CH3]", "bond_dissociation_enthalpy_kj_per_mol": 356.0}
{"substituent": "fluoro", "molecule": "CC(C)C(C)(C)CF", "product": "C[C](CF)C(C)C + [CH3]", "bond_dissociation_enthalpy_kj_per_mol": 358.1}
{"substituent": "hydroxy", "molecule": "CC(C)C(C)(C)CO", "product": "C[C](CO)C(C)C + [CH3]", "bond_dissociation_enthalpy_kj_per_mol": 360.7}